**Calculated bonds broken and formed (gas phase, 298.15 K, bond dissociation enthalpies in kJ/mol, from a machine-learned potential, ±2 kJ/mol)**

Nc1cnc(O)nc1 + F → NF + Oc1ncccn1: ΔH 230.2 kJ/mol
  broken: N-C in Nc1cnc(O)nc1 437.2, F-H in F 570.3
  formed: N-F in NF 291.8, C-H in Oc1ncccn1 485.5

CCc1coc(Br)c1 + Cl → Clc1coc(Br)c1 + CC: ΔH 47.0 kJ/mol
  broken: C-C in CCc1coc(Br)c1 458.2, Cl-H in Cl 431.1
  formed: C-Cl in Clc1coc(Br)c1 419.5, C-H in CC 422.8

CN(C=O)CCC#N + S → N#CCCN(C=O)CS + [H][H]: ΔH 56.6 kJ/mol
  broken: C-H in CN(C=O)CCC#N 395.8, S-H in S 380.5
  formed: C-S in N#CCCN(C=O)CS 284.3, H-H in [H][H] 435.4